Calculated enthalpies of isomers (gas phase, 298.15 K, ±0.011 eV)

C7H12O4S

{"isomer": "CC/C=C\\C(=O)OCS(C)(=O)=O", "enthalpy_above_the_lowest_of_these_ev": 0.097}
{"isomer": "CC/C=C/C(=O)OCS(C)(=O)=O", "enthalpy_above_the_lowest_of_these_ev": 0.000}

C5H9FO

{"isomer": "CC[C@H]1O[C@H]1CF", "enthalpy_above_the_lowest_of_these_ev": 0.054}
{"isomer": "CC[C@H]1O[C@@H]1CF", "enthalpy_above_the_lowest_of_these_ev": 0.000}

C13H20N4O3

{"isomer": "O=[N+]([O-])[C@H](Cn1cnnc1)[C@H]1CCCC[C@H]2COC[C@H]21", "enthalpy_above_the_lowest_of_these_ev": 0.104}
{"isomer": "O=[N+]([O-])[C@H](Cn1cnnc1)[C@H]1CCCC[C@@H]2COC[C@@H]21", "enthalpy_above_the_lowest_of_these_ev": 0.007}
{"isomer": "O=[N+]([O-])[C@H](Cn1cnnc1)[C@H]1CCCC[C@H]2COC[C@@H]21", "enthalpy_above_the_lowest_of_these_ev": 0.007}
{"isomer": "O=[N+]([O-])[C@H](Cn1cnnc1)[C@@H]1CCCC[C@H]2COC[C@H]21", "enthalpy_above_the_lowest_of_these_ev": 0.000}

C15H21BrN4O4

{"isomer": "CC(=O)N([C@H]1NCC[C@H](O)[C@H](C=O)N1)[C@H](CO)c1ccc(Br)cn1", "enthalpy_above_the_lowest_of_these_ev": 0.200}
{"isomer": "CC(=O)N([C@H]1NCC[C@H](O)[C@H](C=O)N1)[C@@H](CO)c1ccc(Br)cn1", "enthalpy_above_the_lowest_of_these_ev": 0.146}
{"isomer": "CC(=O)N([C@H]1NCC[C@H](O)[C@@H](C=O)N1)[C@H](CO)c1ccc(Br)cn1", "enthalpy_above_the_lowest_of_these_ev": 0.083}
{"isomer": "CC(=O)N([C@H]1NCC[C@@H](O)[C@H](C=O)N1)[C@H](CO)c1ccc(Br)cn1", "enthalpy_above_the_lowest_of_these_ev": 0.000}

C7H13NO2S

{"isomer": "ON[C@H]1CC[C@H](S)[C@H]2CO[C@@H]21", "enthalpy_above_the_lowest_of_these_ev": 0.377}
{"isomer": "ON[C@H]1CC[C@@H](S)[C@H]2CO[C@H]21", "enthalpy_above_the_lowest_of_these_ev": 0.037}
{"isomer": "ON[C@H]1CC[C@H](S)[C@@H]2CO[C@@H]21", "enthalpy_above_the_lowest_of_these_ev": 0.013}
{"isomer": "ON[C@H]1CC[C@H](S)[C@H]2CO[C@H]21", "enthalpy_above_the_lowest_of_these_ev": 0.000}

C13H14O4

{"isomer": "COc1ccc(/C=C\\[C@H](C=O)CC(=O)O)cc1", "enthalpy_above_the_lowest_of_these_ev": 0.087}
{"isomer": "COc1ccc(/C=C/[C@H](C=O)CC(=O)O)cc1", "enthalpy_above_the_lowest_of_these_ev": 0.000}